Conformers (calculated, gas phase, atoms numbered as in the SMILES, hydrogens last, from a machine-learned potential, ±0.1 kcal/mol)

**CP(C)[C@H]1NC[C@H]([C@H](O)c2nccnc2S)[C@H]1S(C)(=O)=O**

conformer: shape, energy above the lowest (kcal/mol)
- 1: C1-P2-C4-N5 61°; C6-C7-C8-O9 180°; C7-C8-O9-H34 175°; C7-C8-C10-N11 -104°; N14-C15-S16-H37 10°, 0.00
- 2: C1-P2-C4-N5 71°; C6-C7-C8-O9 -68°; C7-C8-O9-H34 164°; C7-C8-C10-N11 -77°; N14-C15-S16-H37 3°, 0.12
- 3: C1-P2-C4-N5 -30°; C6-C7-C8-O9 173°; C7-C8-O9-H34 66°; C7-C8-C10-N11 -102°; N14-C15-S16-H37 13°; hydrogen bond O9-H···O20 1.84 Å, 0.76
- 4: C1-P2-C4-N5 -40°; C6-C7-C8-O9 -57°; C7-C8-O9-H34 -110°; C7-C8-C10-N11 103°; N14-C15-S16-H37 -1°; hydrogen bond O9-H···N11 2.00 Å, 1.06
- 5: C1-P2-C4-N5 149°; C6-C7-C8-O9 174°; C7-C8-O9-H34 61°; C7-C8-C10-N11 -101°; N14-C15-S16-H37 14°; hydrogen bond O9-H···O21 1.83 Å, 1.20

**CP(C)[C@H]1NC[C@H]([C@H](O)c2nccnc2S)[C@@H]1S(C)(=O)=O**

- 1: C1-P2-C4-N5 -52°; C6-C7-C8-O9 180°; C7-C8-O9-H34 82°; C7-C8-C10-N11 17°; N14-C15-S16-H37 -12°; hydrogen bond O9-H···O21 1.87 Å, 0.00
- 2: C1-P2-C4-N5 68°; C6-C7-C8-O9 178°; C7-C8-O9-H34 81°; C7-C8-C10-N11 -102°; N14-C15-S16-H37 -165°; hydrogen bond O9-H···O20 1.91 Å, 0.26
- 3: C1-P2-C4-N5 68°; C6-C7-C8-O9 -179°; C7-C8-O9-H34 81°; C7-C8-C10-N11 -98°; N14-C15-S16-H37 11°; hydrogen bond O9-H···O20 1.93 Å, 0.77
- 4: C1-P2-C4-N5 -52°; C6-C7-C8-O9 176°; C7-C8-O9-H34 -86°; C7-C8-C10-N11 82°; N14-C15-S16-H37 2°; hydrogen bond O9-H···N11 2.13 Å, 1.52
- 5: C1-P2-C4-N5 68°; C6-C7-C8-O9 -179°; C7-C8-O9-H34 81°; C7-C8-C10-N11 -99°; N14-C15-S16-H37 12°; hydrogen bond O9-H···O21 1.90 Å, 1.80

**CP(C)[C@H]1NC[C@H]([C@@H](O)c2nccnc2S)[C@H]1S(C)(=O)=O**

- 1: C1-P2-C4-N5 165°; C6-C7-C8-O9 53°; C7-C8-O9-H34 87°; C7-C8-C10-N11 -79°; N14-C15-S16-H37 4°; hydrogen bond O9-H···N11 2.15 Å, 0.00
- 2: C1-P2-C4-N5 61°; C6-C7-C8-O9 -67°; C7-C8-O9-H34 109°; C7-C8-C10-N11 -106°; N14-C15-S16-H37 -1°; hydrogen bond O9-H···N11 1.99 Å, 0.02
- 3: C1-P2-C4-N5 71°; C6-C7-C8-O9 57°; C7-C8-O9-H34 -171°; C7-C8-C10-N11 99°; N14-C15-S16-H37 -8°, 1.31
- 4: C1-P2-C4-N5 53°; C6-C7-C8-O9 -61°; C7-C8-O9-H34 107°; C7-C8-C10-N11 -105°; N14-C15-S16-H37 -1°; hydrogen bond O9-H···N11 2.00 Å, 2.57
- 5: C1-P2-C4-N5 149°; C6-C7-C8-O9 169°; C7-C8-O9-H34 61°; C7-C8-C10-N11 -2°; N14-C15-S16-H37 -161°; hydrogen bond O9-H···O20 1.83 Å, 2.59

**CP(C)[C@H]1NC[C@H]([C@@H](O)c2nccnc2S)[C@@H]1S(C)(=O)=O**

- 1: C1-P2-C4-N5 70°; C6-C7-C8-O9 -48°; C7-C8-O9-H34 -79°; C7-C8-C10-N11 -6°; N14-C15-S16-H37 -158°; hydrogen bond O9-H···O20 1.85 Å, 0.00
- 2: C1-P2-C4-N5 68°; C6-C7-C8-O9 -38°; C7-C8-O9-H34 104°; C7-C8-C10-N11 -104°; N14-C15-S16-H37 0°; hydrogen bond O9-H···N11 1.99 Å, 0.56
- 3: C1-P2-C4-N5 58°; C6-C7-C8-O9 -56°; C7-C8-O9-H34 107°; C7-C8-C10-N11 -105°; N14-C15-S16-H37 0°; hydrogen bond O9-H···N11 1.98 Å, 1.08
- 4: C1-P2-C4-N5 -52°; C6-C7-C8-O9 56°; C7-C8-O9-H34 -67°; C7-C8-C10-N11 -9°; N14-C15-S16-H37 -156°, 1.78
- 5: C1-P2-C4-N5 168°; C6-C7-C8-O9 -51°; C7-C8-O9-H34 95°; C7-C8-C10-N11 -100°; N14-C15-S16-H37 -2°; hydrogen bond O9-H···N11 2.05 Å, 2.51

**CC(=O)CNCc1ccccc1**

- 1: C1-C2-C4-N5 167°; C2-C4-N5-C6 -70°; C4-N5-C6-C7 -68°; N5-C6-C7-C8 -49°, 0.00
- 2: C1-C2-C4-N5 -164°; C2-C4-N5-C6 -158°; C4-N5-C6-C7 -70°; N5-C6-C7-C8 132°, 0.38
- 3: C1-C2-C4-N5 -164°; C2-C4-N5-C6 -154°; C4-N5-C6-C7 59°; N5-C6-C7-C8 -110°, 0.76
- 4: C1-C2-C4-N5 -171°; C2-C4-N5-C6 72°; C4-N5-C6-C7 -171°; N5-C6-C7-C8 -79°, 0.77
- 5: C1-C2-C4-N5 -160°; C2-C4-N5-C6 93°; C4-N5-C6-C7 -50°; N5-C6-C7-C8 -73°, 0.82

**C[P@](CN)[C@H]1CC[C@H]2N[C@H](S(N)(=O)=O)N[C@@H]2C1**

- 1: C1-P2-C3-N4 67°; P2-C3-N4-H23 -75°; C1-P2-C5-C6 174°; N9-C10-S11-N12 59°; C10-S11-N12-H33 142°; P2 on C5 axial; N9 on C8 equatorial; N15 on C16 equatorial, 0.00
- 2: C1-P2-C3-N4 73°; P2-C3-N4-H23 -179°; C1-P2-C5-C6 175°; N9-C10-S11-N12 -72°; C10-S11-N12-H33 -52°, 1.04
- 3: C1-P2-C3-N4 75°; P2-C3-N4-H23 62°; C1-P2-C5-C6 -69°; N9-C10-S11-N12 -67°; C10-S11-N12-H33 -92°, 1.38
- 4: C1-P2-C3-N4 73°; P2-C3-N4-H23 53°; C1-P2-C5-C6 69°; N9-C10-S11-N12 59°; C10-S11-N12-H33 -90°; P2 on C5 axial; N9 on C8 equatorial; N15 on C16 equatorial, 1.56
- 5: C1-P2-C3-N4 -174°; P2-C3-N4-H23 64°; C1-P2-C5-C6 -70°; N9-C10-S11-N12 -53°; C10-S11-N12-H33 -63°, 2.24